## Calculated bond dissociation enthalpies (gas phase, 298.15 K, some bonds left out, machine-learned potential, ±0.5 kcal/mol)

### ON=CC1CCNC1Cl

bond	radicals formed	bond dissociation enthalpy (kcal/mol)
C-H	ON=[C]C1CCNC1Cl + [H]	105.3
C-H	ON=CC1[CH]CNC1Cl + [H]	98.6
N-H	ON=CC1CC[N]C1Cl + [H]	98.2
C-H	ON=CC1CCN[C]1Cl + [H]	95.4
C-H	ON=CC1C[CH]NC1Cl + [H]	92.8
C-C	[CH]=NO + ClC1[CH]CCN1	92.7
O-H	[O]N=CC1CCNC1Cl + [H]	84.6
C-H	ON=C[C]1CCNC1Cl + [H]	82.1
C-Cl	ON=CC1[CH]NCC1 + [Cl]	81.4
N-O	[OH] + [N]=CC1CCNC1Cl	62.2

### COP(=O)(OC)OC(C)CCC(=O)O

bond	radicals formed	bond dissociation enthalpy (kcal/mol)
O-P	C[O] + CO[P](=O)OC(C)CCC(=O)O	114.1
O-P	CO[P](=O)OC + CC([O])CCC(=O)O	114.1
C-O	COP(=O)(OC)OC(C)CC[C]=O + [OH]	109.4
O-H	COP(=O)(OC)OC(C)CCC([O])=O + [H]	109.0
C-H	[CH2]C(CCC(=O)O)OP(=O)(OC)OC + [H]	102.8
C-H	[CH2]OP(=O)(OC)OC(C)CCC(=O)O + [H]	100.1
C-H	COP(=O)(OC)OC(C)[CH]CC(=O)O + [H]	98.6
C-H	COP(=O)(OC)O[C](C)CCC(=O)O + [H]	97.5
C-O	COP([O])(=O)OC + C[CH]CCC(=O)O	95.0
C-H	COP(=O)(OC)OC(C)C[CH]C(=O)O + [H]	94.4
C-C	[CH2]CC(C)OP(=O)(OC)OC + O=[C]O	94.2
C-O	[CH3] + COP([O])(=O)OC(C)CCC(=O)O	91.7
C-C	COP(=O)(OC)O[CH]CCC(=O)O + [CH3]	91.5
C-C	C[CH]OP(=O)(OC)OC + [CH2]CC(=O)O	91.3
C-C	[CH2]C(C)OP(=O)(OC)OC + [CH2]C(=O)O	88.5

### CC(C)(C)c1cnc(C(=O)O)nn1

bond	radicals formed	bond dissociation enthalpy (kcal/mol)
O-H	CC(C)(C)c1cnc(C([O])=O)nn1 + [H]	111.0
C-H	CC(C)(C)c1[c]nc(C(=O)O)nn1 + [H]	104.6
C-H	[CH2]C(C)(C)c1cnc(C(=O)O)nn1 + [H]	102.6
C-C	C[C](C)C + O=C(O)c1nc[c]nn1	100.4
C-C	CC(C)(C)c1cn[c]nn1 + O=[C]O	99.9
C-C	[CH3] + C[C](C)c1cnc(C(=O)O)nn1	75.0

### C1=CC(C2CC2)C1

bond	radicals formed	bond dissociation enthalpy (kcal/mol)
C-H	[C]1=CC(C2CC2)C1 + [H]	111.2
C-H	[C]1=CCC1C1CC1 + [H]	111.1
C-H	[CH]1CC1C1C=CC1 + [H]	108.7
C-H	C1=CC([C]2CC2)C1 + [H]	105.9
C-H	[CH]1C=CC1C1CC1 + [H]	90.9
C-C	[CH]1C=CC1 + [CH]1CC1	89.8
C-H	C1=C[C](C2CC2)C1 + [H]	87.2

### CC(C)(C)C1CC([N+](=O)[O-])CO1

bond	radicals formed	bond dissociation enthalpy (kcal/mol)
C-H	[CH2]C(C)(C)C1CC([N+](=O)[O-])CO1 + [H]	102.4
C-H	CC(C)(C)C1[CH]C([N+](=O)[O-])CO1 + [H]	98.3
C-H	CC(C)(C)C1C[C]([N+](=O)[O-])CO1 + [H]	94.3
C-H	CC(C)(C)[C]1CC([N+](=O)[O-])CO1 + [H]	93.8
C-H	CC(C)(C)C1CC([N+](=O)[O-])[CH]O1 + [H]	91.6
C-C	[CH3] + C[C](C)C1CC([N+](=O)[O-])CO1	87.8
C-C	C[C](C)C + O=[N+]([O-])C1C[CH]OC1	84.3
C-N	CC(C)(C)C1C[CH]CO1 + O=[N+][O-]	60.3

### CC(=O)NC1=NCCO1

bond	radicals formed	bond dissociation enthalpy (kcal/mol)
C-N	CC([NH])=O + [C]1=NCCO1	116.8
N-H	CC(=O)[N]C1=NCCO1 + [H]	104.5
C-H	[CH2]C(=O)NC1=NCCO1 + [H]	97.8
C-H	CC(=O)NC1=NC[CH]O1 + [H]	96.1
C-C	[CH3] + O=[C]NC1=NCCO1	90.0
C-H	CC(=O)NC1=N[CH]CO1 + [H]	89.1
C-N	C[C]=O + [NH]C1=NCCO1	88.6